Computed deprotonation enthalpy by substituent (gas phase, 298.15 K, ±0.5 kcal/mol)

substituent	molecule	product	deprotonation enthalpy (kcal/mol)
methyl	CC(=O)CC(=O)CC#N	CC(=O)[CH-]C(=O)CC#N	329.0
cyclobutyl	N#CCC(=O)CC(=O)C1CCC1	N#CCC(=O)[CH-]C(=O)C1CCC1	329.4
2-furyl	N#CCC(=O)CC(=O)c1ccco1	N#CCC(=O)[CH-]C(=O)c1ccco1	325.3
4-methylphenyl	Cc1ccc(C(=O)CC(=O)CC#N)cc1	Cc1ccc(C(=O)[CH-]C(=O)CC#N)cc1	326.9
amino	N#CCC(=O)CC(N)=O	N#CCC(=O)[CH-]C(N)=O	328.3
H	N#CCC(=O)CC=O	N#CCC(=O)[CH-]C=O	324.9
methylsulfonyl	CS(=O)(=O)C(=O)CC(=O)CC#N	CS(=O)(=O)C(=O)[CH-]C(=O)CC#N	309.4